Enthalpies of isomers of C14H24OS (calculated, isolated molecules, 298.15 K, ±0.3 kcal/mol)

isomer: ΔH relative to the lowest isomer listed (kcal/mol)
C1CCO[C@@H]2[C@@H](CC1)CCC[C@@H]1CSC[C@H]12: 0.0
C1CCO[C@@H]2[C@@H](CC1)CCC[C@H]1CSC[C@@H]12: 1.2
C1CCO[C@@H]2[C@H](CC1)CCC[C@@H]1CSC[C@@H]12: 3.2
C1CCO[C@@H]2[C@@H](CC1)CCC[C@@H]1CSC[C@@H]12: 3.3